# Conformers of C=C(CO/C=C\[N+](=O)[O-])c1ccc(OC)cc1, computed (isolated molecules, atoms numbered as in the SMILES, hydrogens last, from a machine-learned potential, ±0.1 kcal/mol)

conformer	shape	energy above the lowest (kcal/mol)
1	C1-C2-C3-O4 132°; C2-C3-O4-C5 -59°; C3-O4-C5-C6 173°; C5-C6-N7-O8 1°; C1-C2-C10-C11 162°	0.00
2	C1-C2-C3-O4 -10°; C2-C3-O4-C5 -78°; C3-O4-C5-C6 173°; C5-C6-N7-O8 -2°; C1-C2-C10-C11 -152°	1.00
3	C1-C2-C3-O4 -119°; C2-C3-O4-C5 -179°; C3-O4-C5-C6 171°; C5-C6-N7-O8 176°; C1-C2-C10-C11 136°	1.26